Computed reaction enthalpies from bond strengths (isolated molecules, 298.15 K, bond dissociation enthalpies in kcal/mol, ±0.6 kcal/mol):

C#Cc1cccc(CCCl)c1 + ClCl → Cl + C#Cc1cccc(C(Cl)CCl)c1: ΔH -28.4 kcal/mol
  broken: H-C in C#Cc1cccc(CCCl)c1 88.6, Cl-Cl in ClCl 57.8
  formed: H-Cl in Cl 103.0, C-Cl in C#Cc1cccc(C(Cl)CCl)c1 71.8

OCCCO[SiH2]c1cccs1 + ClCl → Cl + OCCCO[SiH2]c1cc(Cl)cs1: ΔH -27.1 kcal/mol
  broken: H-C in OCCCO[SiH2]c1cccs1 115.6, Cl-Cl in ClCl 57.8
  formed: H-Cl in Cl 103.0, C-Cl in OCCCO[SiH2]c1cc(Cl)cs1 97.5